## Computed proton affinities (gas phase, 298.15 K, from a machine-learned potential, ±0.5 kcal/mol)

### C[Si](C)(C)c1ncno1

ion formed: atom, proton affinity (kcal/mol)
C[Si](C)(C)c1[nH+]cno1: N, 211.7
C[Si](C)(C)c1nc[nH+]o1: N, 202.0

### C[Si](C)(C)c1ncns1

C[Si](C)(C)c1[nH+]cns1: N, 218.3
C[Si](C)(C)c1nc[nH+]s1: N, 209.5